Calculated heats of reaction (isolated molecules, 298.15 K, machine-learned potential, ±0.6 kcal/mol):

{"reaction": "CC(C)CBC(=O)CCl + hydrogen chloride (Cl) -> CC(=O)BCC(C)C + chlorine (ClCl)", "reaction_enthalpy_kcal_per_mol": 27.4, "delta_g_kcal_per_mol": 26.7}
{"reaction": "COC(C)(O)BCC(C)C -> CC(=O)BCC(C)C + methanol (CO)", "reaction_enthalpy_kcal_per_mol": 8.2, "delta_g_kcal_per_mol": -5.4}
{"reaction": "CBC(C)=O + isobutane (CC(C)C) -> CC(=O)BCC(C)C + methane (C)", "reaction_enthalpy_kcal_per_mol": -1.0, "delta_g_kcal_per_mol": 1.2}
{"reaction": "CC(BCC(C)C)=NO + water (O) -> CC(=O)BCC(C)C + hydroxylamine (NO)", "reaction_enthalpy_kcal_per_mol": 18.0, "delta_g_kcal_per_mol": 16.0}
{"reaction": "CC(Br)CC(C)CF -> C=CCC(C)CF + hydrogen bromide (Br)", "reaction_enthalpy_kcal_per_mol": 19.5, "delta_g_kcal_per_mol": 8.3}
{"reaction": "CCCC(C)CF -> C=CCC(C)CF + hydrogen ([H][H])", "reaction_enthalpy_kcal_per_mol": 29.6, "delta_g_kcal_per_mol": 21.1}
{"reaction": "C=CCC(C)(Cl)CF + hydrogen chloride (Cl) -> C=CCC(C)CF + chlorine (ClCl)", "reaction_enthalpy_kcal_per_mol": 32.7, "delta_g_kcal_per_mol": 31.7}
{"reaction": "CC(CF)CCCCl -> C=CCC(C)CF + hydrogen chloride (Cl)", "reaction_enthalpy_kcal_per_mol": 13.9, "delta_g_kcal_per_mol": 3.5}
{"reaction": "COCc1[nH]ccc1Cl + hydrogen chloride (Cl) -> COCc1ccc[nH]1 + chlorine (ClCl)", "reaction_enthalpy_kcal_per_mol": 27.9, "delta_g_kcal_per_mol": 27.4}
{"reaction": "COCc1cc([N+](=O)[O-])c[nH]1 + water (O) -> COCc1ccc[nH]1 + nitric acid (O[N+](=O)[O-])", "reaction_enthalpy_kcal_per_mol": 31.1, "delta_g_kcal_per_mol": 29.6}
{"reaction": "ClCOCc1ccc[nH]1 + hydrogen chloride (Cl) -> COCc1ccc[nH]1 + chlorine (ClCl)", "reaction_enthalpy_kcal_per_mol": 32.7, "delta_g_kcal_per_mol": 31.9}
{"reaction": "dimethyl ether (COC) + Cc1ccc[nH]1 -> COCc1ccc[nH]1 + methane (C)", "reaction_enthalpy_kcal_per_mol": -5.5, "delta_g_kcal_per_mol": -3.8}
{"reaction": "ONCC1CCCCN1 -> ON=CC1CCCCN1 + hydrogen ([H][H])", "reaction_enthalpy_kcal_per_mol": 15.6, "delta_g_kcal_per_mol": 6.6}
{"reaction": "ON=CC1CCC(Cl)CN1 + hydrogen chloride (Cl) -> ON=CC1CCCCN1 + chlorine (ClCl)", "reaction_enthalpy_kcal_per_mol": 31.1, "delta_g_kcal_per_mol": 30.3}
{"reaction": "ON=CC1CC(Cl)CCN1 + hydrogen chloride (Cl) -> ON=CC1CCCCN1 + chlorine (ClCl)", "reaction_enthalpy_kcal_per_mol": 31.4, "delta_g_kcal_per_mol": 30.7}
{"reaction": "C=NO + CC1CCCCN1 -> ON=CC1CCCCN1 + methane (C)", "reaction_enthalpy_kcal_per_mol": -5.9, "delta_g_kcal_per_mol": -4.4}